Distorted molecules, computed positions (pm), relaxed positions (pm), forces (nN, ±0.014) and work on the way back, half of force times distance (zJ). Atoms in the order of the SMILES, hydrogens last

C=CC[C@H]1CC[C@@H](Br)C1=O

Positions:
C1 276.3 -123.8 122.0
C2 163.9 -170.0 60.5
C3 109.1 -96.0 -54.5
C4 -35.1 -41.6 -26.0
C5 -50.0 55.4 81.8
C6 -180.6 138.8 47.2
C7 -169.0 140.3 -95.1
Br8 -51.4 276.2 -161.1
C9 -113.9 9.7 -143.0
O10 -115.3 -43.7 -250.4
H11 333.4 -32.0 93.4
H12 316.1 -191.0 202.7
H13 122.1 -252.5 89.8
H14 162.4 -8.9 -78.3
H15 91.9 -160.2 -142.4
H16 -100.4 -133.0 10.2
H17 32.1 122.5 79.2
H18 -54.3 28.8 185.4
H19 -269.0 82.1 82.5
H20 -187.9 234.9 97.6
H21 -269.6 161.8 -163.9

Relaxed positions:
C1 277.3 -128.2 118.2
C2 165.7 -167.0 56.8
C3 101.9 -94.4 -57.3
C4 -39.0 -47.1 -23.0
C5 -50.0 61.2 84.5
C6 -178.6 136.8 48.6
C7 -176.7 142.6 -103.0
Br8 -56.2 283.9 -165.0
C9 -110.6 11.4 -144.3
O10 -117.2 -38.7 -253.6
H11 330.4 -39.1 87.0
H12 319.1 -184.8 200.3
H13 115.2 -256.8 90.8
H14 162.9 -8.1 -85.3
H15 95.2 -159.5 -144.7
H16 -99.3 -133.8 6.5
H17 35.6 128.4 77.8
H18 -52.3 20.5 185.2
H19 -265.8 77.8 78.5
H20 -186.4 234.7 95.0
H21 -271.1 160.4 -153.0

Forces:
C1 -0.393 -2.064 0.671
C2 6.808 9.221 -1.921
C3 -5.051 -0.959 -0.656
C4 -1.602 -6.912 1.844
C5 -1.526 4.118 2.125
C6 0.779 -1.928 4.336
C7 -7.700 2.089 -8.868
Br8 1.110 0.775 -0.162
C9 3.213 -0.543 0.956
O10 -1.154 0.449 -0.803
H11 -1.229 -1.648 0.390
H12 -0.231 1.785 -1.108
H13 -3.775 -7.321 2.594
H14 2.081 1.456 -0.797
H15 0.902 0.356 0.227
H16 1.696 1.823 -1.389
H17 1.433 1.533 -0.248
H18 -0.050 -1.655 0.582
H19 0.526 0.069 -0.752
H20 0.482 0.113 -0.362
H21 3.680 -0.756 3.345

Work:
C1 3
C2 24
C3 18
C4 25
C5 15
C6 6
C7 67
Br8 1
C9 4
O10 4
H11 6
H12 7
H13 30
H14 4
H15 1
H16 3
H17 7
H18 7
H19 2
H20 1
H21 16

Sum of the work: 250 zJ. Energy above the relaxed shape: 251 zJ

N#C/C=C\[C@H]1C[C@@H]1C(N)=O

Positions:
N1 -202.0 143.6 146.7
C2 -207.3 100.6 26.9
C3 -211.6 52.4 -107.8
C4 -115.9 -26.5 -158.6
C5 4.0 -73.4 -86.1
C6 141.3 -25.6 -122.7
C7 79.5 19.2 6.4
C8 127.4 -42.5 133.8
N9 86.4 22.0 246.1
O10 196.9 -142.4 135.4
H11 -297.3 81.9 -166.6
H12 -128.8 -61.0 -260.5
H13 0.2 -176.8 -53.5
H14 221.5 -97.5 -114.7
H15 150.0 48.9 -200.3
H16 45.3 121.3 11.9
H17 103.4 -25.0 333.3
H18 7.6 84.6 241.2

Relaxed positions:
N1 -202.5 139.7 135.8
C2 -207.3 100.6 26.9
C3 -211.6 52.4 -107.8
C4 -115.9 -26.5 -158.6
C5 4.0 -73.4 -86.1
C6 141.3 -25.6 -122.7
C7 79.5 19.2 6.4
C8 127.4 -42.5 133.8
N9 86.4 22.0 246.1
O10 196.9 -142.4 135.4
H11 -297.3 81.9 -166.6
H12 -128.8 -61.0 -260.5
H13 0.2 -176.8 -53.5
H14 221.5 -97.5 -114.7
H15 150.0 48.9 -200.3
H16 45.3 121.3 11.9
H17 103.4 -25.0 333.3
H18 7.6 84.6 241.2

Forces:
N1 -0.619 -4.765 -13.318
C2 0.574 4.674 13.047
C3 -0.121 0.220 0.314
C4 0.138 -0.130 -0.080
C5 0.001 -0.045 0.045
C6 0.045 -0.016 -0.020
C7 -0.009 -0.042 0.023
C8 -0.034 0.077 -0.039
N9 -0.033 0.034 0.034
O10 0.048 -0.069 -0.008
H11 0.004 0.012 0.022
H12 -0.002 -0.002 0.002
H13 0.001 0.041 -0.023
H14 -0.024 0.014 -0.006
H15 -0.002 -0.002 0.005
H16 -0.007 0.021 0.009
H17 0.005 -0.002 0.003
H18 0.037 -0.024 -0.010

Work:
N1 82
C2 0
C3 0
C4 0
C5 0
C6 0
C7 0
C8 0
N9 0
O10 0
H11 0
H12 0
H13 0
H14 0
H15 0
H16 0
H17 0
H18 0

Sum of the work: 82 zJ. Energy above the relaxed shape: 93 zJ

CC(=O)N[C@H]1C(=O)NC(=O)[C@H]1S(C)(=O)=O

Positions:
C1 197.4 -251.1 156.4
C2 74.4 -138.1 174.8
O3 4.3 -160.2 249.6
N4 119.3 -9.3 114.6
C5 18.3 75.6 115.6
C6 46.0 205.6 82.3
O7 164.6 274.4 93.6
N8 -54.1 263.7 -11.7
C9 -153.4 183.4 -50.5
O10 -259.5 209.4 -109.2
C11 -86.9 57.2 15.5
S12 -41.0 -47.0 -150.9
C13 -173.0 -23.5 -262.8
O14 70.6 42.6 -197.8
O15 -12.0 -179.1 -102.8
H16 166.6 -313.0 46.9
H17 286.3 -206.5 154.8
H18 209.0 -318.1 238.4
H19 183.7 -16.1 58.9
H20 -28.1 83.2 205.3
H21 -40.6 373.2 -10.9
H22 -187.9 -17.4 40.5
H23 -107.5 -92.1 -352.1
H24 -266.6 -86.6 -226.8
H25 -194.5 80.0 -308.8

Relaxed positions:
C1 200.1 -247.9 155.9
C2 92.7 -144.6 174.9
O3 -9.2 -163.6 238.5
N4 115.6 -24.8 112.6
C5 8.6 69.1 105.8
C6 56.5 211.2 79.4
O7 158.8 262.4 115.2
N8 -45.0 274.0 8.3
C9 -142.6 189.6 -39.3
O10 -239.5 222.4 -102.8
C11 -103.0 47.8 0.5
S12 -35.2 -37.9 -142.9
C13 -161.2 -28.6 -265.6
O14 77.7 40.8 -184.9
O15 -17.4 -175.5 -108.1
H16 178.7 -301.3 63.4
H17 298.8 -203.1 148.4
H18 196.9 -317.9 238.7
H19 190.8 -16.5 46.3
H20 -40.6 69.2 203.3
H21 -42.3 371.9 -15.3
H22 -187.7 -9.8 36.8
H23 -119.7 -81.5 -351.1
H24 -249.5 -79.8 -228.4
H25 -182.5 74.9 -289.4

Forces:
C1 -8.545 -2.362 -6.649
C2 30.746 2.518 -20.390
O3 -24.801 -3.746 21.450
N4 -11.605 -7.350 15.442
C5 -3.060 0.883 -3.568
C6 12.066 16.288 -5.853
O7 -11.094 -6.134 -0.076
N8 5.348 7.952 4.480
C9 -0.739 -0.330 2.213
O10 3.761 -1.672 1.614
C11 -14.003 -9.830 -7.581
S12 6.111 8.592 5.063
C13 -0.452 -5.059 -4.596
O14 -3.397 -4.011 0.160
O15 -1.227 -0.430 -1.975
H16 2.165 2.757 5.327
H17 5.808 3.412 -1.658
H18 -1.649 -1.048 1.017
H19 13.344 -0.682 -12.696
H20 -2.490 -0.663 5.217
H21 -1.312 -4.638 -1.104
H22 4.594 3.118 0.172
H23 -3.660 2.810 3.288
H24 3.087 2.366 -1.503
H25 1.007 -2.741 2.203

Work:
C1 -14
C2 272
O3 55
N4 63
C5 29
C6 117
O7 68
N8 110
C9 7
O10 32
C11 216
S12 77
C13 17
O14 -7
O15 8
H16 73
H17 47
H18 10
H19 127
H20 15
H21 7
H22 12
H23 39
H24 36
H25 34

Sum of the work: 1451 zJ. Energy above the relaxed shape: 1507 zJ

CC(=O)O[C@H](O)/C=C/C(=O)C1CC1

Positions:
C1 -245.0 -297.8 -306.7
C2 -191.6 -158.3 -300.4
O3 -185.7 -81.2 -393.4
O4 -148.2 -127.5 -176.9
C5 -96.9 7.3 -164.2
O6 18.2 24.7 -238.5
C7 -70.5 26.7 -19.1
C8 44.6 72.8 29.7
C9 62.6 90.2 176.4
O10 -28.8 72.0 254.8
C11 197.5 130.2 222.6
C12 188.1 203.6 345.2
C13 241.9 75.7 356.9
H14 -320.1 -312.5 -229.4
H15 -287.2 -316.0 -404.8
H16 -163.9 -367.7 -287.6
H17 -176.5 73.6 -198.9
H18 -9.4 25.2 -330.9
H19 -151.4 2.3 48.7
H20 126.7 96.7 -36.4
H21 273.0 144.5 146.8
H22 281.4 293.3 347.7
H23 107.8 247.4 386.1
H24 346.3 50.6 366.9
H25 171.5 9.4 404.8

Relaxed positions:
C1 -245.0 -297.8 -306.7
C2 -191.6 -158.3 -300.4
O3 -185.7 -81.2 -393.4
O4 -148.2 -127.5 -176.9
C5 -96.9 7.3 -164.2
O6 18.2 24.7 -238.5
C7 -70.5 26.7 -19.1
C8 44.6 72.8 29.7
C9 62.6 90.2 176.4
O10 -28.8 72.0 254.8
C11 197.5 130.2 222.6
C12 203.7 218.5 345.6
C13 241.9 75.7 356.9
H14 -320.1 -312.5 -229.4
H15 -287.2 -316.0 -404.8
H16 -163.9 -367.7 -287.6
H17 -176.5 73.6 -198.9
H18 -9.4 25.2 -330.9
H19 -151.4 2.3 48.7
H20 126.7 96.7 -36.4
H21 273.0 144.5 146.8
H22 281.4 293.3 347.7
H23 107.8 247.4 386.1
H24 346.3 50.6 366.9
H25 171.5 9.4 404.8

Forces:
C1 -0.013 -0.038 -0.007
C2 0.004 0.064 0.009
O3 0.004 -0.023 0.026
O4 -0.005 -0.038 -0.033
C5 -0.008 -0.023 -0.048
O6 -0.013 0.002 -0.055
C7 0.039 0.045 0.049
C8 -0.146 0.052 -0.024
C9 0.115 -1.009 -0.599
O10 -0.085 0.055 -0.033
C11 -1.841 -2.416 -2.718
C12 11.485 11.025 0.160
C13 -0.375 -5.070 1.068
H14 0.002 0.012 -0.001
H15 0.003 0.004 -0.004
H16 0.004 0.000 0.002
H17 0.002 0.011 0.004
H18 0.014 -0.004 0.062
H19 0.010 0.011 -0.010
H20 0.012 -0.001 -0.012
H21 -0.039 0.583 0.257
H22 -4.347 -3.762 0.042
H23 -5.037 0.937 1.967
H24 -0.036 0.597 0.292
H25 0.252 -1.013 -0.394

Work:
C1 0
C2 0
O3 0
O4 0
C5 0
O6 0
C7 0
C8 0
C9 0
O10 0
C11 0
C12 172
C13 0
H14 0
H15 0
H16 0
H17 0
H18 0
H19 0
H20 0
H21 0
H22 0
H23 0
H24 0
H25 0

Sum of the work: 172 zJ. Energy above the relaxed shape: 195 zJ